Geometry, calculated (isolated molecules, Å, at the energy minimum)

CCC/C=N/CNC(C)=O, C7H14N2O

24
CCC/C=N/CNC(C)=O C7H14N2O
H 0.1613 2.6393 0.6017
H -2.3328 2.8871 0.9374
H -0.3097 2.4226 2.2880
H -3.0767 1.3923 -0.8387
C -0.3982 2.0018 1.2875
O 0.6907 -1.5525 1.0997
C 3.0165 -1.4146 0.5657
H 1.9758 -1.5501 -1.7544
C -1.4825 0.0126 -0.7189
H -1.4951 2.0483 -1.2757
C -0.1181 -1.6678 -1.5193
H -1.8953 -0.7462 -0.0430
C -1.8571 1.9086 0.8612
H 3.2550 -2.0601 1.4063
H 3.1910 -0.3849 0.8734
N 1.2546 -1.7367 -1.0815
H 3.6672 -1.6509 -0.2730
H 0.0719 1.0185 1.2940
C -2.0163 1.3983 -0.5731
C 1.5531 -1.5695 0.2388
H -2.3974 1.2458 1.5409
H -0.1735 -2.0769 -2.5257
N -0.5688 -0.2836 -1.5503
H -0.7157 -2.2815 -0.8411

Rotational constants (GHz): 1.926, 0.807, 0.634

CCC/C=N\CNC(C)=O, C7H14N2O

24
CCC/C=N\CNC(C)=O C7H14N2O
H 3.0040 -3.1297 -1.4939
H -0.1184 1.1581 2.2848
N 1.0758 -0.6328 -1.9914
C -1.9920 1.1252 1.2327
C 0.2642 1.6827 0.2729
H 1.5610 -0.3078 -2.8085
H -3.8091 0.5542 2.2733
C 3.0201 -2.0599 -1.6824
H -0.5752 -0.4511 -0.7997
H 3.8620 -1.6366 -1.1377
H -2.1852 2.1976 1.3091
H -2.3659 0.8152 0.2545
C -2.7353 0.3837 2.3333
C 1.7498 -1.4568 -1.1385
C -0.4837 0.8731 1.2965
H 0.6623 2.6373 0.6145
N 0.4778 1.4192 -0.9553
H -0.2667 -0.1880 1.1697
H -0.6677 0.4137 -2.3459
H 3.1557 -1.8792 -2.7461
H -2.5588 -0.6895 2.2639
O 1.3444 -1.7066 -0.0168
C -0.0223 0.1660 -1.5052
H -2.3968 0.7120 3.3161

Rotational constants (GHz): 2.466, 0.631, 0.567